## Bond strengths of C1CC2SCCC2O1, computed (gas phase, 298.15 K, machine-learned potential, ±1.9 kJ/mol)

| bond | radicals formed | bond dissociation enthalpy (kJ/mol) |
| --- | --- | --- |
| C-H | [CH]1CC2SCCC2O1 + hydrogen atom, [H] | 394.8 |
| C-H | [CH]1COC2CCSC12 + hydrogen atom, [H] | 410.1 |
| C-H | C1C[C]2SCCC2O1 + hydrogen atom, [H] | 398.3 |
| C-H | [CH]1CC2OCCC2S1 + hydrogen atom, [H] | 389.2 |
| C-H | [CH]1CSC2CCOC12 + hydrogen atom, [H] | 422.0 |
| C-H | C1CC2SCC[C]2O1 + hydrogen atom, [H] | 400.1 |